Computed positions (Å) and forces (eV/Å, ±0.009), a distorted molecule. Atoms in the order of the SMILES, hydrogens last

## C#CC[C@@H]1C(=O)NC(=O)[C@@H]1[C@H]1CO1

Energy above the relaxed shape: 5.317 eV

{"atoms": ["C", "C", "C", "C", "C", "O", "N", "C", "O", "C", "C", "C", "O", "H", "H", "H", "H", "H", "H", "H", "H", "H"],
 "positions": [[-1.679, -1.462, 2.111], [-1.75, -0.772, 1.019], [-1.982, -0.014, -0.328], [-0.627, -0.414, -1.263], [-0.142, -1.742, -1.157], [-0.98, -2.505, -1.745], [0.949, -2.059, -0.425], [1.664, -0.913, -0.042], [2.402, -0.832, 0.839], [0.683, 0.313, -0.652], [0.54, 1.445, 0.453], [1.334, 2.498, 0.538], [0.124, 2.699, -0.05], [-1.473, -1.745, 3.117], [-2.059, 0.95, -0.241], [-2.604, -0.601, -0.81], [-0.805, 0.084, -2.12], [1.318, -2.941, -0.228], [1.209, 0.572, -1.435], [-0.031, 0.998, 1.536], [2.24, 2.648, -0.228], [1.463, 3.116, 1.474]],
 "forces": [[-0.208, 3.834, -5.433], [-0.352, -1.793, 3.872], [6.677, -6.925, 2.626], [2.439, 4.758, 6.918], [-5.469, -4.743, -3.506], [2.934, -0.285, 1.652], [0.606, 2.029, -0.785], [-6.657, 1.647, -1.696], [3.676, 0.147, 2.333], [-1.217, -1.376, 5.237], [-5.138, -8.033, 1.297], [7.796, 6.571, 0.127], [-2.485, 0.108, -0.842], [-0.051, -0.28, -0.071], [-0.742, 5.253, 0.364], [-4.035, -1.884, -2.34], [-0.494, 0.407, -3.39], [0.04, -1.701, 0.07], [2.705, 2.406, -4.003], [1.566, 1.451, -3.409], [-1.728, -0.499, 1.855], [0.136, -1.092, -0.875]]}